# Calculated conformers (isolated molecules, atoms numbered as in the SMILES, hydrogens last, from a machine-learned potential, ±0.1 kcal/mol)

## N#CCCC(=O)Cl

conformer: shape | ΔE (kcal/mol)
1: C2-C3-C4-C5 -180°; C3-C4-C5-O6 0° | 0.00
2: C2-C3-C4-C5 70°; C3-C4-C5-O6 8° | 0.70
3: C2-C3-C4-C5 60°; C3-C4-C5-O6 -125° | 1.78

## N#Cc1ccc(CC(=O)Cl)cc1

1: C5-C6-C7-C8 -103°; C6-C7-C8-O9 -105° | 0.00
2: C5-C6-C7-C8 -89°; C6-C7-C8-O9 0° | 0.13

## O=C(Cl)CB(O)O

1: O1-C2-C4-B5 -5°; C2-C4-B5-O6 3°; C4-B5-O6-H10 0°; C4-B5-O7-H11 -180°; hydrogen bond O6-H···O1 1.98 Å | 0.00
2: O1-C2-C4-B5 -44°; C2-C4-B5-O6 -155°; C4-B5-O6-H10 3°; C4-B5-O7-H11 -2°; hydrogen bond O7-H···O1 2.05 Å | 3.22
3: O1-C2-C4-B5 -106°; C2-C4-B5-O6 -42°; C4-B5-O6-H10 1°; C4-B5-O7-H11 -4° | 3.61
4: O1-C2-C4-B5 -104°; C2-C4-B5-O6 22°; C4-B5-O6-H10 -180°; C4-B5-O7-H11 -177° | 4.70

## O=C(Cl)CCF

1: O1-C2-C4-C5 0°; C2-C4-C5-F6 179° | 0.00
2: O1-C2-C4-C5 -12°; C2-C4-C5-F6 -72° | 0.06
3: O1-C2-C4-C5 -123°; C2-C4-C5-F6 61° | 0.30

## O=C(Cl)COC(F)(F)F

1: O1-C2-C4-O5 0°; C2-C4-O5-C6 95°; C4-O5-C6-F7 67° | 0.00
2: O1-C2-C4-O5 0°; C2-C4-O5-C6 180°; C4-O5-C6-F7 -180° | 0.49
3: O1-C2-C4-O5 -155°; C2-C4-O5-C6 86°; C4-O5-C6-F7 -173° | 1.28
4: O1-C2-C4-O5 -150°; C2-C4-O5-C6 -166°; C4-O5-C6-F7 -59° | 1.94

## O=C(Cl)CS

1: O1-C2-C4-S5 -105°; C2-C4-S5-H8 -70° | 0.00
2: O1-C2-C4-S5 -13°; C2-C4-S5-H8 51° | 0.27
3: O1-C2-C4-S5 -100°; C2-C4-S5-H8 67° | 0.27